**Acidities of COC(=O)c1cccc(C(N)=O)c1, calculated (gas phase, 298.15 K, machine-learned potential, ±2 kJ/mol)**

| ion formed | atom | deprotonation enthalpy (kJ/mol) |
| --- | --- | --- |
| COC(=O)c1cccc(C([NH-])=O)c1 | N | 1466 |